Bond lengths and angles (computed, isolated molecules, atoms numbered as in the SMILES, hydrogens last)

CS(=O)(=O)c1[nH]nc2cc(/C=N\O)cc(C(N)=O)c12:

bond,length (Å)
C1-S2,1.757
S2=O3,1.438
S2=O4,1.428
S2-C5,1.754
C5:N6,1.353
N6:N7,1.323
N7:C8,1.351
C8:C9,1.408
C9:C10,1.377
C10-C11,1.468
C11=N12,1.281
N12-O13,1.399
C10:C14,1.433
C14:C15,1.372
C15-C16,1.494
C16-N17,1.355
C16=O18,1.219
C15:C19,1.419
C19:C5,1.399
C19:C8,1.423
C1-H20,1.089
C1-H21,1.085
C1-H22,1.086
N6-H23,1.010
C9-H24,1.081
C11-H25,1.084
O13-H26,0.960
C14-H27,1.076
N17-H28,1.005
N17-H29,1.003

angle,value (degrees)
C1-S2-O3,107.9
C1-S2-O4,109.4
C1-S2-C5,105.9
O3-S2-O4,120.6
O3-S2-C5,103.8
O4-S2-C5,108.3
S2-C5-N6,116.7
S2-C5-C19,137.1
N6-C5-C19,105.6
C5-N6-N7,115.4
N6-N7-C8,103.4
N7-C8-C9,126.4
N7-C8-C19,112.1
C9-C8-C19,121.5

CS(=O)(=O)c1[nH]ncc1NO:

bond,length (Å)
C1-S2,1.762
S2=O3,1.433
S2=O4,1.435
S2-C5,1.739
C5:N6,1.362
N6:N7,1.326
N7:C8,1.334
C8:C9,1.409
C9-N10,1.398
N10-O11,1.425
C9:C5,1.384
C1-H12,1.088
C1-H13,1.085
C1-H14,1.086
N6-H15,1.006
C8-H16,1.076
N10-H17,1.010
O11-H18,0.965

angle,value (degrees)
C1-S2-O3,108.1
C1-S2-O4,108.0
C1-S2-C5,105.1
O3-S2-O4,120.6
O3-S2-C5,108.9
O4-S2-C5,105.2
S2-C5-N6,119.4
S2-C5-C9,134.4
N6-C5-C9,106.2
C5-N6-N7,112.9
N6-N7-C8,105.2
N7-C8-C9,111.5
C8-C9-N10,127.5
C8-C9-C5,104.3

CS(=O)(=O)c1[nH]nnc1CCc1ccccc1S(N)(=O)=O:

bond,length (Å)
C1-S2,1.755
S2=O3,1.434
S2=O4,1.434
S2-C5,1.747
C5:N6,1.354
N6:N7,1.325
N7:N8,1.309
N8:C9,1.362
C9-C10,1.489
C10-C11,1.536
C11-C12,1.505
C12:C13,1.395
C13:C14,1.389
C14:C15,1.388
C15:C16,1.389
C16:C17,1.392
C17-S18,1.770
S18-N19,1.628
S18=O20,1.427
S18=O21,1.434
C9:C5,1.381
C17:C12,1.403
C1-H22,1.089
C1-H23,1.087
C1-H24,1.086
N6-H25,1.008
C10-H26,1.090
C10-H27,1.088
C11-H28,1.091
C11-H29,1.087
C13-H30,1.083
C14-H31,1.081
C15-H32,1.080
C16-H33,1.079
N19-H34,1.015
N19-H35,1.008

angle,value (degrees)
C1-S2-O3,109.3
C1-S2-O4,108.5
C1-S2-C5,104.5
O3-S2-O4,119.6
O3-S2-C5,104.9
O4-S2-C5,109.1
S2-C5-N6,118.6
S2-C5-C9,136.9
N6-C5-C9,104.5
C5-N6-N7,111.4
N6-N7-N8,107.3
N7-N8-C9,109.8
N8-C9-C10,121.3
N8-C9-C5,107.1

CS(=O)(=O)c1c(B(O)O)nsc1C#N:

bond,length (Å)
C1-S2,1.761
S2=O3,1.425
S2=O4,1.438
S2-C5,1.765
C5:C6,1.430
C6-B7,1.603
B7-O8,1.352
B7-O9,1.343
C6:N10,1.331
N10:S11,1.631
S11:C12,1.703
C12-C13,1.422
C13#N14,1.158
C12:C5,1.381
C1-H15,1.087
C1-H16,1.086
C1-H17,1.088
O8-H18,0.960
O9-H19,0.967

angle,value (degrees)
C1-S2-O3,109.2
C1-S2-O4,107.9
C1-S2-C5,103.3
O3-S2-O4,119.9
O3-S2-C5,107.9
O4-S2-C5,107.4
S2-C5-C6,126.1
S2-C5-C12,122.4
C6-C5-C12,111.5
C5-C6-B7,132.2
C5-C6-N10,113.2
B7-C6-N10,114.6
C6-B7-O8,116.9
C6-B7-O9,124.4

CS(=O)(=O)c1c(Br)cn(C(F)(F)F)c1C(F)F:

bond,length (Å)
C1-S2,1.762
S2=O3,1.427
S2=O4,1.433
S2-C5,1.757
C5:C6,1.427
C6-Br7,1.862
C6:C8,1.361
C8:N9,1.380
N9-C10,1.434
C10-F11,1.317
C10-F12,1.328
C10-F13,1.324
N9:C14,1.380
C14-C15,1.498
C15-F16,1.360
C15-F17,1.357
C14:C5,1.380
C1-H18,1.087
C1-H19,1.086
C1-H20,1.088
C8-H21,1.073
C15-H22,1.082

angle,value (degrees)
C1-S2-O3,108.5
C1-S2-O4,108.0
C1-S2-C5,102.8
O3-S2-O4,120.2
O3-S2-C5,107.7
O4-S2-C5,108.2
S2-C5-C6,125.2
S2-C5-C14,127.3
C6-C5-C14,107.5
C5-C6-Br7,128.0
C5-C6-C8,107.8
Br7-C6-C8,124.2
C6-C8-N9,107.8
C8-N9-C10,122.0

CS(=O)(=O)c1c(C(=O)c2cccc(/C=C/Cl)c2C#N)ccnc1O:

bond,length (Å)
C1-S2,1.760
S2=O3,1.433
S2=O4,1.443
S2-C5,1.760
C5:C6,1.394
C6-C7,1.505
C7=O8,1.214
C7-C9,1.495
C9:C10,1.392
C10:C11,1.388
C11:C12,1.386
C12:C13,1.398
C13-C14,1.467
C14=C15,1.334
C15-Cl16,1.717
C13:C17,1.408
C17-C18,1.436
C18#N19,1.158
C6:C20,1.385
C20:C21,1.391
C21:N22,1.327
N22:C23,1.330
C23-O24,1.329
C23:C5,1.411
C17:C9,1.405
C1-H25,1.088
C1-H26,1.087
C1-H27,1.087
C10-H28,1.080
C11-H29,1.080
C12-H30,1.081
C14-H31,1.082
C15-H32,1.079
C20-H33,1.080
C21-H34,1.082
O24-H35,0.974

angle,value (degrees)
C1-S2-O3,108.5
C1-S2-O4,107.5
C1-S2-C5,104.9
O3-S2-O4,119.6
O3-S2-C5,107.8
O4-S2-C5,107.6
S2-C5-C6,119.0
S2-C5-C23,122.3
C6-C5-C23,118.6
C5-C6-C7,122.9
C5-C6-C20,119.0
C7-C6-C20,117.9
C6-C7-O8,118.7
C6-C7-C9,120.3